Computed tautomeric equilibria (isolated molecules, 298.15 K, ±1.4 to 3 kJ/mol)

tautomer A                            tautomer B                            ΔH (A to B) (kJ/mol)  ΔG (A to B) (kJ/mol)
CC#CNC(=S)NCc1ccccc1                  CC#CN=C(S)NCc1ccccc1                  28.9                  28.3
CC#CNC(=S)NCc1ccccc1                  CC#CNC(S)=NCc1ccccc1                  59.3                  57.3
CC#CNC(=S)NS                          CC#CNC(S)=NS                          32.2                  30.3
CC#CNC(=S)NS                          CC#CN=C(S)NS                          21.2                  20.3
CC#CNC(N)=S                           CC#CNC(=N)S                           54.0                  52.5
CC#CNC(N)=S                           CC#CN=C(N)S                           25.9                  26.8
CC(=O)CNC(=S)NC(C)(C)C                CC(O)=CNC(=S)NC(C)(C)C                44.5                  45.1
CC(=O)CNC(=S)NC(C)(C)C                C=C(O)CNC(=S)NC(C)(C)C                47.5                  54.1
CC(=O)CNC(=S)NC(C)(C)C                CC(O)=CN=C(S)NC(C)(C)C                60.8                  63.8
CC(=O)CNC(=S)NC(C)(C)C                CC(=O)CN=C(S)NC(C)(C)C                49.1                  52.1
CC(=O)CNC(=S)NCN                      CC(=O)CN=C(S)NCN                      57.1                  58.8
CC(=O)CNC(=S)NCN                      C=C(O)CN=C(S)NCN                      102.1                 105.7
CC(=O)CNC(=S)NCN                      C=C(O)CNC(S)=NCN                      94.1                  100.0
CC(=O)CNC(=S)NCN                      CC(O)=CNC(=S)NCN                      41.1                  40.5
CC(=O)NC(=S)NOC(F)(F)F                CC(=O)N=C(S)NOC(F)(F)F                43.2                  43.6
CC(=O)NC(=S)NOC(F)(F)F                C=C(O)NC(=S)NOC(F)(F)F                89.0                  92.8
CC(=O)NC(=S)NOC(F)(F)F                C=C(O)N=C(S)NOC(F)(F)F                124.7                 126.1
CC(=O)NC(=S)NOC(F)(F)F                CC(O)=NC(=S)NOC(F)(F)F                29.7                  31.6
CC(=O)NC(=S)Nc1ccc(C(F)(F)F)cc1       C=C(O)NC(=S)Nc1ccc(C(F)(F)F)cc1       101.9                 103.9
CC(=O)NC(=S)Nc1ccc(C(F)(F)F)cc1       CC(=O)NC(S)=Nc1ccc(C(F)(F)F)cc1       44.5                  42.1
CC(=O)NC(=S)Nc1ccc(C(F)(F)F)cc1       CC(=O)N=C(S)Nc1ccc(C(F)(F)F)cc1       56.4                  55.4
CC(=O)NC(=S)Nc1ccc(C(F)(F)F)cc1       C=C(O)NC(S)=Nc1ccc(C(F)(F)F)cc1       126.5                 124.6
CC(=O)NC(=S)Nc1cccs1                  C=C(O)NC(=S)Nc1cccs1                  98.4                  99.6
CC(=O)NC(=S)Nc1cccs1                  CC(=O)N=C(S)Nc1cccs1                  54.5                  53.0
CC(=O)NC(=S)Nc1cccs1                  C=C(O)N=C(S)Nc1cccs1                  139.2                 138.4
CC(=O)NC(=S)Nc1cccs1                  CC(=O)NC(=S)N=C1CC=CS1                83.3                  78.3
CC(=O)NNC(=S)N[Si](C)(C)C             C=C(O)NNC(=S)N[Si](C)(C)C             86.2                  88.5
CC(=O)NNC(=S)N[Si](C)(C)C             C=C(O)NN=C(S)N[Si](C)(C)C             126.8                 126.6
CC(=O)NNC(=S)N[Si](C)(C)C             CC(O)=NNC(=S)N[Si](C)(C)C             21.4                  21.1
CC(=O)NNC(=S)N[Si](C)(C)C             CC(=O)NNC(S)=N[Si](C)(C)C             57.2                  54.4
CC(=O)NNC(N)=S                        C=C(O)NNC(=N)S                        141.4                 143.8
CC(=O)NNC(N)=S                        CC(O)=NNC(N)=S                        19.5                  19.1
CC(=O)NNC(N)=S                        CC(=O)NNC(=N)S                        46.8                  45.3
CC(=O)NNC(N)=S                        CC(O)=NN=C(N)S                        28.0                  29.9
CC(=O)ONC(=S)Nc1ccc([N+](=O)[O-])cc1  C=C(O)ONC(S)=Nc1ccc([N+](=O)[O-])cc1  132.5                 135.6
CC(=O)ONC(=S)Nc1ccc([N+](=O)[O-])cc1  CC(=O)ON=C(S)Nc1ccc([N+](=O)[O-])cc1  15.0                  10.4
CC(=O)ONC(=S)Nc1ccc([N+](=O)[O-])cc1  C=C(O)ON=C(S)Nc1ccc([N+](=O)[O-])cc1  114.1                 114.9
CC(=O)ONC(=S)Nc1ccc([N+](=O)[O-])cc1  C=C(O)ONC(=S)Nc1ccc([N+](=O)[O-])cc1  100.8                 105.0
CC(C)(C)NC(=S)NC1CCC1                 CC(C)(C)N=C(S)NC1CCC1                 51.0                  50.6
CC(C)(C)NC(=S)NC1CCC1                 CC(C)(C)NC(S)=NC1CCC1                 40.7                  39.7